# Bonds broken and formed, computed (isolated molecules, 298.15 K, bond dissociation enthalpies in kJ/mol, ±2 kJ/mol)

C#Cc1ccc2ccc(NC(C)=O)nc2c1 + [H][H] -> C#C + CC(=O)Nc1ccc2ccccc2n1
Broken: C-C in C#Cc1ccc2ccc(NC(C)=O)nc2c1 584, H-H in [H][H] 435
Formed: C-H in C#C 557, C-H in CC(=O)Nc1ccc2ccccc2n1 471
ΔH = 1019 - 1028 = -9 kJ/mol

C#Cc1ccc2ccccc2n1 + Cl -> Clc1ccc2ccccc2n1 + C#C
Broken: C-C in C#Cc1ccc2ccccc2n1 553, Cl-H in Cl 431
Formed: C-Cl in Clc1ccc2ccccc2n1 387, C-H in C#C 557
ΔH = 984 - 944 = 40 kJ/mol